## Calculated effects of one substituent (gas phase, 298.15 K, machine-learned potential, ±2 kJ/mol)

### Bond dissociation enthalpy

substituent	molecule	product	bond dissociation enthalpy (kJ/mol)
H	CS(=O)(=O)C(=O)CC=O	CS(=O)(=O)C(=O)[CH]C=O + [H]	379
cyanomethyl	CS(=O)(=O)C(=O)CC(=O)CC#N	CS(=O)(=O)C(=O)[CH]C(=O)CC#N + [H]	393
difluoromethyl	CS(=O)(=O)C(=O)CC(=O)C(F)F	CS(=O)(=O)C(=O)[CH]C(=O)C(F)F + [H]	394
trifluoromethyl	CS(=O)(=O)C(=O)CC(=O)C(F)(F)F	CS(=O)(=O)C(=O)[CH]C(=O)C(F)(F)F + [H]	395
2-furyl	CS(=O)(=O)C(=O)CC(=O)c1ccco1	CS(=O)(=O)C(=O)[CH]C(=O)c1ccco1 + [H]	398
methylsulfinyl	CS(=O)C(=O)CC(=O)S(C)(=O)=O	CS(=O)C(=O)[CH]C(=O)S(C)(=O)=O + [H]	405

substituent	molecule	product	bond dissociation enthalpy (kJ/mol)
tert-butyl	Cc1nc(C(C)(C)C)cs1	Cc1nc(C(C)(C)C)[c]s1 + [H]	492
phenyl	Cc1nc(-c2ccccc2)cs1	Cc1nc(-c2ccccc2)[c]s1 + [H]	492
cyclopropyl	Cc1nc(C2CC2)cs1	Cc1nc(C2CC2)[c]s1 + [H]	494
methyl	Cc1csc(C)n1	Cc1[c]sc(C)n1 + [H]	495
isopropyl	Cc1nc(C(C)C)cs1	Cc1nc(C(C)C)[c]s1 + [H]	495
aminomethyl	Cc1nc(CN)cs1	Cc1nc(CN)[c]s1 + [H]	495
vinyl	C=Cc1csc(C)n1	C=Cc1[c]sc(C)n1 + [H]	495
H	Cc1nccs1	Cc1nc[c]s1 + [H]	495
acetoxy	CC(=O)Oc1csc(C)n1	CC(=O)Oc1[c]sc(C)n1 + [H]	496
hydroxymethyl	Cc1nc(CO)cs1	Cc1nc(CO)[c]s1 + [H]	497
benzyl	Cc1nc(Cc2ccccc2)cs1	Cc1nc(Cc2ccccc2)[c]s1 + [H]	497
amino	Cc1nc(N)cs1	Cc1nc(N)[c]s1 + [H]	498
ethynyl	C#Cc1csc(C)n1	C#Cc1[c]sc(C)n1 + [H]	498
mercapto	Cc1nc(S)cs1	Cc1nc(S)[c]s1 + [H]	499
acetamido	CC(=O)Nc1csc(C)n1	CC(=O)Nc1[c]sc(C)n1 + [H]	501
cyano	Cc1nc(C#N)cs1	Cc1nc(C#N)[c]s1 + [H]	501
formyl	Cc1nc(C=O)cs1	Cc1nc(C=O)[c]s1 + [H]	502
acetyl	CC(=O)c1csc(C)n1	CC(=O)c1[c]sc(C)n1 + [H]	502
hydroxy	Cc1nc(O)cs1	Cc1nc(O)[c]s1 + [H]	504
carbamoyl	Cc1nc(C(N)=O)cs1	Cc1nc(C(N)=O)[c]s1 + [H]	504

### Deprotonation enthalpy

substituent	molecule	product	deprotonation enthalpy (kJ/mol)
2-hydroxyethyl	O=C(OCCCO)OC[N+](=O)[O-]	O=C(O[CH-][N+](=O)[O-])OCCCO	1442
chloro	O=C(OCCl)OC[N+](=O)[O-]	O=C(O[CH-][N+](=O)[O-])OCCl	1457
fluoro	O=C(OCF)OC[N+](=O)[O-]	O=C(O[CH-][N+](=O)[O-])OCF	1459
4-methoxyphenyl	COc1ccc(COC(=O)OC[N+](=O)[O-])cc1	COc1ccc(COC(=O)O[CH-][N+](=O)[O-])cc1	1463
methoxymethyl	COCCOC(=O)OC[N+](=O)[O-]	COCCOC(=O)O[CH-][N+](=O)[O-]	1466
H	COC(=O)OC[N+](=O)[O-]	COC(=O)O[CH-][N+](=O)[O-]	1474